Conformers, calculated (isolated molecules, atoms numbered as in the SMILES, hydrogens last, ±0.1 kcal/mol)

**O=S(=O)(Nc1occc1CCl)c1nccc(CC(F)(F)F)n1**

conformer	shape	relative energy (kcal/mol)
1	O1-S2-N4-C5 175°; S2-N4-C5-O6 -92°; C8-C9-C10-Cl11 -55°; O1-S2-C12-N13 -46°; C15-C16-C17-C18 -77°	0.00
2	O1-S2-N4-C5 46°; S2-N4-C5-O6 94°; C8-C9-C10-Cl11 57°; O1-S2-C12-N13 -162°; C15-C16-C17-C18 74°	0.09
3	O1-S2-N4-C5 -46°; S2-N4-C5-O6 -97°; C8-C9-C10-Cl11 -54°; O1-S2-C12-N13 -24°; C15-C16-C17-C18 -79°	0.55
4	O1-S2-N4-C5 180°; S2-N4-C5-O6 -97°; C8-C9-C10-Cl11 -51°; O1-S2-C12-N13 116°; C15-C16-C17-C18 -74°	0.57
5	O1-S2-N4-C5 50°; S2-N4-C5-O6 97°; C8-C9-C10-Cl11 51°; O1-S2-C12-N13 13°; C15-C16-C17-C18 72°	0.62

**CCc1c(C#N)c2ccc(C(C)=O)cc2c2cccc(C=O)c12**

conformer	shape	relative energy (kcal/mol)
1	C1-C2-C3-C4 -81°; C9-C10-C11-C12 -1°; C19-C20-C21-O22 -35°	0.00
2	C1-C2-C3-C4 -80°; C9-C10-C11-C12 -179°; C19-C20-C21-O22 -34°	0.40
3	C1-C2-C3-C4 -104°; C9-C10-C11-C12 -2°; C19-C20-C21-O22 44°	0.72
4	C1-C2-C3-C4 104°; C9-C10-C11-C12 -178°; C19-C20-C21-O22 -45°	1.16

**NC[C@H]1C[C@H](CO)CO1**

conformer	shape	relative energy (kcal/mol)
1	H10-N1-C2-C3 -65°; N1-C2-C3-C4 -178°; C4-C5-C6-O7 -50°; C5-C6-O7-H20 -41°; hydrogen bond O7-H···O9 2.07 Å	0.00
2	H10-N1-C2-C3 -72°; N1-C2-C3-C4 -62°; C4-C5-C6-O7 -53°; C5-C6-O7-H20 -42°; hydrogen bond O7-H···O9 2.13 Å	0.02
3	H10-N1-C2-C3 179°; N1-C2-C3-C4 -55°; C4-C5-C6-O7 -178°; C5-C6-O7-H20 -178°	0.68
4	H10-N1-C2-C3 177°; N1-C2-C3-C4 -56°; C4-C5-C6-O7 -58°; C5-C6-O7-H20 177°	1.19
5	H10-N1-C2-C3 176°; N1-C2-C3-C4 178°; C4-C5-C6-O7 64°; C5-C6-O7-H20 -176°	1.38

**CC(=O)C[Si](C)(C)[C@H]1CC[C@@H](C(C)(C)C)CNC1**

conformer	shape	relative energy (kcal/mol)
1	C1-C2-C4-Si5 -95°; C2-C4-Si5-C6 164°; C4-Si5-C8-C9 -52°; C10-C11-C12-C13 173°	0.00
2	C1-C2-C4-Si5 -100°; C2-C4-Si5-C6 175°; C4-Si5-C8-C9 -176°; C10-C11-C12-C13 174°	0.54
3	C1-C2-C4-Si5 -100°; C2-C4-Si5-C6 53°; C4-Si5-C8-C9 69°; C10-C11-C12-C13 -68°	0.79
4	C1-C2-C4-Si5 -78°; C2-C4-Si5-C6 173°; C4-Si5-C8-C9 -57°; C10-C11-C12-C13 -69°	0.85
5	C1-C2-C4-Si5 -94°; C2-C4-Si5-C6 170°; C4-Si5-C8-C9 77°; C10-C11-C12-C13 -70°	1.43